Bonds broken and formed (computed, gas phase, 298.15 K, bond dissociation enthalpies in kJ/mol, ±2 kJ/mol):

SN1CCC(Br)CC1 + Cl -> SN1CCC(Cl)CC1 + Br
Broken: C-Br in SN1CCC(Br)CC1 300.0, Cl-H in Cl 431.1
Formed: C-Cl in SN1CCC(Cl)CC1 358.7, Br-H in Br 364.7
ΔH = 731.1 - 723.4 = 7.7 kJ/mol